# Calculated bonds broken and formed (gas phase, 298.15 K, bond dissociation enthalpies in kcal/mol, machine-learned potential, ±0.5 kcal/mol)

CC=CC[N+](=O)[O-] + OO -> O + CC(O)=CC[N+](=O)[O-]: ΔH -72.7 kcal/mol
  broken: H-C in CC=CC[N+](=O)[O-] 108.6, O-O in OO 50.1
  formed: H-O in O 118.6, C-O in CC(O)=CC[N+](=O)[O-] 112.8